Computed positions (Å), molecules relaxed and distorted. Atoms in the order of the SMILES, hydrogens last

O=C1N[C@H]([SiH3])[C@@H]1Cc1ccccc1:

Relaxed:
atom x y z
O1 -0.705 -3.958 -0.953
C2 -0.998 -2.964 -0.342
N3 -2.182 -2.474 0.131
C4 -1.623 -1.219 0.676
Si5 -2.426 0.334 -0.031
C6 -0.231 -1.738 0.181
C7 0.546 -0.972 -0.876
C8 1.104 0.335 -0.372
C9 0.811 1.532 -1.022
C10 1.317 2.742 -0.556
C11 2.128 2.769 0.571
C12 2.436 1.578 1.224
C13 1.927 0.374 0.756
H14 -3.120 -2.837 0.084
H15 -1.675 -1.192 1.768
H16 -2.207 0.426 -1.486
H17 -3.878 0.201 0.217
H18 -1.926 1.543 0.648
H19 0.412 -2.005 1.019
H20 -0.094 -0.785 -1.740
H21 1.353 -1.620 -1.222
H22 0.180 1.517 -1.901
H23 1.076 3.660 -1.072
H24 2.522 3.706 0.936
H25 3.074 1.590 2.096
H26 2.181 -0.545 1.268

0.292 eV higher:
atom x y z
O1 -0.705 -3.958 -0.953
C2 -0.998 -2.964 -0.342
N3 -2.182 -2.474 0.131
C4 -1.623 -1.219 0.676
Si5 -2.426 0.334 -0.031
C6 -0.231 -1.738 0.181
C7 0.546 -0.972 -0.876
C8 1.104 0.335 -0.372
C9 0.811 1.532 -1.022
C10 1.317 2.742 -0.556
C11 2.128 2.769 0.571
C12 2.436 1.578 1.224
C13 1.948 0.300 0.797
H14 -3.120 -2.837 0.084
H15 -1.675 -1.192 1.768
H16 -2.207 0.426 -1.486
H17 -3.878 0.201 0.217
H18 -1.926 1.543 0.648
H19 0.412 -2.005 1.019
H20 -0.094 -0.785 -1.740
H21 1.353 -1.620 -1.222
H22 0.180 1.517 -1.901
H23 1.076 3.660 -1.072
H24 2.522 3.706 0.936
H25 3.074 1.590 2.096
H26 2.181 -0.545 1.268

FC(F)(F)O[C@H]1O[C@@H]1C1CC1:

Relaxed:
atom x y z
F1 1.575 2.724 -1.511
C2 0.253 2.874 -1.512
F3 -0.034 4.155 -1.396
F4 -0.184 2.449 -2.702
O5 -0.341 2.217 -0.495
C6 -0.056 0.846 -0.436
O7 0.979 0.477 0.429
C8 -0.386 0.164 0.800
C9 -0.738 -1.279 0.851
C10 0.199 -2.220 1.554
C11 0.058 -2.272 0.060
H12 -0.077 0.354 -1.400
H13 -0.755 0.790 1.605
H14 -1.797 -1.469 0.963
H15 -0.230 -3.017 2.141
H16 1.113 -1.794 1.942
H17 -0.472 -3.105 -0.375
H18 0.889 -1.894 -0.517

0.501 eV higher:
atom x y z
F1 1.544 2.704 -1.516
C2 0.224 2.900 -1.473
F3 -0.011 4.184 -1.353
F4 -0.196 2.423 -2.722
O5 -0.329 2.207 -0.506
C6 -0.056 0.897 -0.459
O7 0.988 0.440 0.430
C8 -0.377 0.162 0.776
C9 -0.776 -1.292 0.846
C10 0.211 -2.222 1.522
C11 0.079 -2.285 0.057
H12 -0.084 0.375 -1.396
H13 -0.783 0.828 1.615
H14 -1.767 -1.474 0.951
H15 -0.243 -3.010 2.122
H16 1.122 -1.814 1.945
H17 -0.466 -3.059 -0.363
H18 0.910 -1.912 -0.530

CN(/C=C/c1ccccc1)CCC(=O)O:

0.680 eV higher:
atom x y z
C1 1.432 1.122 2.345
N2 0.093 0.625 2.150
C3 -0.047 -0.213 0.990
C4 0.885 -0.650 0.165
C5 0.613 -1.518 -0.996
C6 1.704 -2.274 -1.579
C7 1.463 -3.068 -2.628
C8 0.201 -3.194 -3.199
C9 -0.816 -2.406 -2.661
C10 -0.616 -1.566 -1.566
C11 -0.972 1.505 2.443
C12 -1.063 2.706 1.569
C13 -1.538 2.385 0.172
O14 -2.430 1.609 -0.080
O15 -0.939 3.058 -0.833
H16 1.846 1.699 1.575
H17 1.456 1.666 3.241
H18 2.146 0.248 2.505
H19 -1.093 -0.446 0.826
H20 1.964 -0.435 0.365
H21 2.642 -2.208 -1.098
H22 2.286 -3.618 -3.040
H23 0.036 -3.810 -4.093
H24 -1.842 -2.442 -3.128
H25 -1.481 -0.982 -1.224
H26 -1.919 0.916 2.375
H27 -0.854 1.824 3.522
H28 -1.828 3.384 1.957
H29 -0.097 3.243 1.503
H30 -1.298 2.817 -1.645

Relaxed:
atom x y z
C1 1.448 1.101 2.371
N2 0.118 0.595 2.121
C3 -0.060 -0.189 0.996
C4 0.902 -0.652 0.176
C5 0.634 -1.509 -0.981
C6 1.676 -2.259 -1.537
C7 1.466 -3.080 -2.639
C8 0.204 -3.168 -3.215
C9 -0.840 -2.417 -2.681
C10 -0.629 -1.595 -1.583
C11 -0.975 1.491 2.451
C12 -1.070 2.726 1.552
C13 -1.550 2.381 0.166
O14 -2.430 1.597 -0.082
O15 -0.898 3.071 -0.787
H16 1.822 1.733 1.557
H17 1.441 1.678 3.293
H18 2.138 0.267 2.492
H19 -1.095 -0.447 0.818
H20 1.940 -0.412 0.363
H21 2.661 -2.202 -1.092
H22 2.289 -3.652 -3.045
H23 0.036 -3.802 -4.073
H24 -1.823 -2.464 -3.129
H25 -1.448 -0.995 -1.208
H26 -1.908 0.931 2.383
H27 -0.850 1.813 3.484
H28 -1.804 3.418 1.971
H29 -0.120 3.252 1.492
H30 -1.275 2.790 -1.631

C/C(=C/C1CC1)CN:

3.241 eV higher:
atom x y z
C1 -2.301 0.183 -0.813
C2 -0.953 -0.046 -0.117
C3 0.119 -0.289 -0.685
C4 1.335 -0.259 -0.147
C5 2.346 -1.397 -0.599
C6 2.677 -0.051 -0.819
C7 -1.177 0.206 1.351
N8 -0.557 1.552 1.646
H9 -3.143 -0.515 -0.598
H10 -2.372 0.113 -1.935
H11 -2.844 1.292 -0.602
H12 0.010 -0.405 -1.831
H13 1.506 -0.121 0.973
H14 2.948 -2.017 0.146
H15 2.053 -2.183 -1.431
H16 3.364 0.418 -0.269
H17 2.405 0.123 -1.918
H18 -2.291 0.109 1.582
H19 -0.668 -0.512 2.082
H20 -0.767 1.728 2.720
H21 -1.067 2.204 1.262

Relaxed:
atom x y z
C1 -2.398 0.176 -0.866
C2 -1.116 0.018 -0.101
C3 0.033 -0.285 -0.714
C4 1.347 -0.431 -0.067
C5 2.283 -1.506 -0.569
C6 2.577 -0.067 -0.863
C7 -1.194 0.251 1.387
N8 -0.619 1.556 1.744
H9 -3.158 -0.518 -0.503
H10 -2.251 -0.003 -1.929
H11 -2.807 1.183 -0.745
H12 0.021 -0.434 -1.791
H13 1.389 -0.201 0.987
H14 2.901 -2.011 0.159
H15 1.929 -2.125 -1.380
H16 3.390 0.406 -0.336
H17 2.420 0.283 -1.873
H18 -2.240 0.148 1.697
H19 -0.629 -0.516 1.918
H20 -0.869 1.799 2.695
H21 -1.009 2.276 1.149

C=C[C@H](CC#N)S/C=C/S(C)(=O)=O:

2.515 eV higher:
atom x y z
C1 -0.655 -4.273 -1.044
C2 -1.042 -3.308 -0.376
C3 -0.728 -1.737 -0.446
C4 0.019 -1.432 -1.750
C5 0.321 -0.018 -1.926
N6 0.504 1.020 -2.004
S7 0.219 -1.297 1.090
C8 -0.125 0.439 1.108
C9 0.603 1.371 1.714
S10 0.033 2.997 1.829
C11 1.083 3.737 0.566
O12 -1.289 3.000 1.349
O13 0.493 3.561 3.070
H14 -0.899 -5.147 -0.864
H15 0.047 -4.038 -1.993
H16 -1.725 -3.456 0.556
H17 -1.585 -1.171 -0.364
H18 0.983 -2.048 -1.741
H19 -0.577 -1.803 -2.604
H20 -1.015 0.798 0.617
H21 1.575 1.144 2.230
H22 2.158 3.695 0.741
H23 0.743 4.771 0.416
H24 0.837 3.220 -0.386

Relaxed:
atom x y z
C1 -0.606 -4.205 -1.076
C2 -1.038 -3.219 -0.293
C3 -0.699 -1.766 -0.445
C4 0.067 -1.458 -1.734
C5 0.332 -0.029 -1.892
N6 0.529 1.106 -1.995
S7 0.246 -1.286 1.042
C8 -0.142 0.409 1.122
C9 0.611 1.315 1.748
S10 0.054 2.977 1.786
C11 1.038 3.744 0.537
O12 -1.309 3.001 1.342
O13 0.416 3.536 3.055
H14 -0.901 -5.225 -0.882
H15 0.041 -4.037 -1.925
H16 -1.677 -3.445 0.551
H17 -1.620 -1.182 -0.418
H18 1.021 -1.984 -1.735
H19 -0.510 -1.799 -2.595
H20 -1.073 0.727 0.665
H21 1.559 1.112 2.225
H22 2.085 3.659 0.813
H23 0.736 4.789 0.518
H24 0.838 3.259 -0.415

O=P(O)(O)O/C=C/c1ccccc1:

2.884 eV higher:
atom x y z
O1 -2.274 1.486 3.028
P2 -0.877 1.883 3.116
O3 0.033 0.991 4.040
O4 -0.591 3.332 3.655
O5 -0.075 1.885 1.753
C6 -0.298 0.865 0.840
C7 0.629 0.593 -0.075
C8 0.511 -0.424 -1.122
C9 -0.667 -1.143 -1.365
C10 -0.715 -2.102 -2.365
C11 0.407 -2.364 -3.149
C12 1.315 -1.595 -2.744
C13 1.627 -0.692 -1.919
H14 -0.483 0.548 4.720
H15 -1.272 3.953 3.386
H16 -1.258 0.378 0.936
H17 1.550 1.162 -0.042
H18 -1.554 -0.950 -0.778
H19 -1.632 -2.648 -2.537
H20 0.363 -3.110 -3.929
H21 2.455 -1.844 -3.525
H22 2.542 -0.143 -1.744

Relaxed:
atom x y z
O1 -2.274 1.486 3.028
P2 -0.877 1.883 3.116
O3 0.033 0.991 4.040
O4 -0.591 3.332 3.655
O5 -0.075 1.885 1.753
C6 -0.298 0.865 0.840
C7 0.629 0.593 -0.075
C8 0.511 -0.424 -1.122
C9 -0.667 -1.143 -1.365
C10 -0.715 -2.102 -2.365
C11 0.407 -2.364 -3.149
C12 1.578 -1.652 -2.923
C13 1.627 -0.692 -1.919
H14 -0.483 0.548 4.720
H15 -1.272 3.953 3.386
H16 -1.258 0.378 0.936
H17 1.550 1.162 -0.042
H18 -1.554 -0.950 -0.778
H19 -1.632 -2.648 -2.537
H20 0.363 -3.110 -3.929
H21 2.455 -1.844 -3.525
H22 2.542 -0.143 -1.744